## Computed bonds broken and formed (gas phase, 298.15 K, bond dissociation enthalpies in kJ/mol, from a machine-learned potential, ±1.9 kJ/mol)

CC(C)CCCF + O (water) -> OCF + CCC(C)C: ΔH 25.2 kJ/mol
  broken: C-C in CC(C)CCCF 383.7, O-H in O (water) 496.4
  formed: C-O in OCF 431.5, C-H in CCC(C)C 423.4